Computed deprotonation enthalpies (isolated molecules, 298.15 K, ±1.9 kJ/mol)

**OC1CCC(O)C(O)C1**

{"ion_formed": "[O-]C1CC(O)CCC1O", "atom": "O", "deprotonation_enthalpy_kj_per_mol": 1468.5}
{"ion_formed": "[O-]C1CCC(O)C(O)C1", "atom": "O", "deprotonation_enthalpy_kj_per_mol": 1501.7}
{"ion_formed": "[O-]C1CCC(O)CC1O", "atom": "O", "deprotonation_enthalpy_kj_per_mol": 1516.8}

**N#CCC(O)CCF**

{"ion_formed": "N#CCC([O-])CCF", "atom": "O", "deprotonation_enthalpy_kj_per_mol": 1484.2}
{"ion_formed": "N#C[CH-]C(O)CCF", "atom": "C", "deprotonation_enthalpy_kj_per_mol": 1509.2}

**N#CCC#CCCCl**

{"ion_formed": "N#C[CH-]C#CCCCl", "atom": "C", "deprotonation_enthalpy_kj_per_mol": 1448.4}